**Geometry (calculated, isolated molecules, Å, at the energy minimum)**

C[C@H](c1ccccc1)[C@H]1C[C@@H](S)CO1, C12H16OS:

Rotational constants (GHz): 0.807, 0.587, 0.444

30
C[C@H](c1ccccc1)[C@H]1C[C@@H](S)CO1 C12H16OS
C -2.363 1.114 -0.818
C -1.189 1.019 0.150
C 0.167 1.102 -0.511
C 1.261 1.555 0.232
C 2.536 1.589 -0.320
C 2.742 1.171 -1.631
C 1.661 0.734 -2.386
C 0.384 0.704 -1.831
C -1.332 -0.247 1.000
C -1.122 -1.588 0.265
C -0.081 -2.329 1.125
S 1.590 -2.339 0.413
C -0.163 -1.560 2.439
O -0.367 -0.216 2.047
H -2.414 0.248 -1.478
H -2.284 2.005 -1.439
H -3.301 1.163 -0.267
H -1.257 1.854 0.853
H 1.107 1.864 1.256
H 3.369 1.939 0.274
H 3.733 1.192 -2.061
H 1.808 0.411 -3.407
H -0.442 0.365 -2.439
H -2.332 -0.233 1.452
H -2.053 -2.151 0.220
H -0.758 -1.449 -0.750
H -0.327 -3.381 1.254
H 1.705 -1.008 0.294
H -1.020 -1.916 3.027
H 0.741 -1.613 3.038

C[C@H](c1ccccc1)[C@H]1C[C@@H]2CCCC[C@@H]2C1, C17H24:

Rotational constants (GHz): 0.902, 0.255, 0.231

41
C[C@H](c1ccccc1)[C@H]1C[C@@H]2CCCC[C@@H]2C1 C17H24
C 2.406 1.298 1.650
C 1.129 1.373 0.813
C -0.006 1.957 1.624
C -0.518 1.282 2.734
C -1.554 1.826 3.485
C -2.097 3.059 3.138
C -1.596 3.741 2.037
C -0.559 3.191 1.289
C 0.763 0.007 0.226
C -0.496 0.034 -0.676
C -0.072 -0.561 -2.030
C -1.175 -1.279 -2.803
C -1.555 -2.618 -2.178
C -0.322 -3.495 -1.987
C 0.692 -2.792 -1.092
C 1.130 -1.451 -1.680
C 1.873 -0.592 -0.661
H 2.282 0.592 2.472
H 2.645 2.271 2.078
H 3.252 0.969 1.048
H 1.308 2.051 -0.029
H -0.106 0.322 3.017
H -1.937 1.287 4.340
H -2.903 3.483 3.721
H -2.011 4.700 1.758
H -0.174 3.727 0.430
H 0.587 -0.671 1.065
H -1.301 -0.549 -0.227
H -0.880 1.048 -0.796
H 0.304 0.258 -2.650
H -0.826 -1.462 -3.824
H -2.051 -0.632 -2.882
H -2.028 -2.457 -1.206
H -2.291 -3.122 -2.805
H -0.602 -4.459 -1.559
H 0.132 -3.699 -2.962
H 0.238 -2.633 -0.109
H 1.572 -3.419 -0.932
H 1.738 -1.645 -2.568
H 2.613 -1.154 -0.089
H 2.399 0.215 -1.180

C[C@H](c1ccccc1)[C@@H]1C[C@@H]2CCCC[C@@H]2C1, C17H24:

Rotational constants (GHz): 0.859, 0.269, 0.240

41
C[C@H](c1ccccc1)[C@@H]1C[C@@H]2CCCC[C@@H]2C1 C17H24
C 0.681 -3.079 -0.642
C -0.059 -1.784 -0.309
C -1.380 -1.707 -1.038
C -1.433 -1.684 -2.434
C -2.649 -1.596 -3.101
C -3.839 -1.531 -2.382
C -3.800 -1.555 -0.993
C -2.579 -1.643 -0.332
C 0.812 -0.556 -0.595
C 2.089 -0.484 0.287
C 2.130 0.935 0.882
C 1.597 0.954 2.316
C 1.335 2.369 2.814
C 0.324 3.069 1.912
C 0.833 3.122 0.475
C 1.236 1.753 -0.064
C 0.097 0.783 -0.368
H 1.605 -3.158 -0.070
H 0.063 -3.949 -0.420
H 0.938 -3.112 -1.702
H -0.280 -1.779 0.764
H -0.515 -1.731 -3.008
H -2.669 -1.578 -4.182
H -4.785 -1.463 -2.900
H -4.718 -1.505 -0.424
H -2.555 -1.660 0.751
H 1.117 -0.602 -1.645
H 2.979 -0.690 -0.308
H 2.062 -1.231 1.083
H 3.146 1.337 0.892
H 2.307 0.437 2.966
H 0.665 0.383 2.365
H 2.272 2.935 2.814
H 0.976 2.348 3.844
H -0.627 2.531 1.955
H 0.128 4.081 2.270
H 0.083 3.568 -0.181
H 1.707 3.780 0.445
H 1.789 1.901 -0.998
H -0.582 0.705 0.486
H -0.503 1.087 -1.225